# Computed electron affinities of radicals (gas phase, 298.15 K, ±2 kJ/mol)

radical	anion	electron affinity (kJ/mol)
N#Cc1ccc(C=CC(=O)[CH]c2cccs2)cc1	N#Cc1ccc(C=CC(=O)[CH-]c2cccs2)cc1	260.0
[NH]C(=O)C=CC(=O)CC(=O)O	[NH-]C(=O)C=CC(=O)CC(=O)O	385.4
NC(=O)C=CC(=O)[CH]C(=O)O	NC(=O)C=CC(=O)[CH-]C(=O)O	350.1
NC(=O)C=CC(=O)CC([O])=O	NC(=O)C=CC(=O)CC(=O)[O-]	409.0
[NH]C(=O)CC(=O)C=CCc1ccccc1	[NH-]C(=O)CC(=O)C=CCc1ccccc1	310.5
NC(=O)[CH]C(=O)C=CCc1ccccc1	NC(=O)[CH-]C(=O)C=CCc1ccccc1	285.7
[NH]C(=O)CC(=O)C=Cc1cccs1	[NH-]C(=O)CC(=O)C=Cc1cccs1	320.5
NC(=O)[CH]C(=O)C=Cc1cccs1	NC(=O)[CH-]C(=O)C=Cc1cccs1	297.2
[NH]C=CC(=O)CCO	[NH-]C=CC(=O)CCO	270.3
NC=CC(=O)[CH]CO	NC=CC(=O)[CH-]CO	196.4
NC=CC(=O)CC[O]	NC=CC(=O)CC[O-]	203.7
[NH]CC(=O)C=CCF	[NH-]CC(=O)C=CCF	160.1
N[CH]C(=O)C=CCF	N[CH-]C(=O)C=CCF	143.1